Isomers, computed (gas phase, 298.15 K)

**C13H14O2 (±1 kJ/mol)**

isomer	ΔH relative to the lowest isomer listed (kJ/mol)
O=C(O)c1cccc(/C=C/CC2CC2)c1	0.0
O=C(O)c1cccc(/C=C\CC2CC2)c1	8.4

**C14H19N5O3 (±4 kJ/mol)**

isomer	ΔH relative to the lowest isomer listed (kJ/mol)
O=C(Nc1ccncc1)N(C(=O)OC1CNCNC1)C1CC1	0.0
C=Cc1cc(C(=O)Nc2nc(C)c(CCO)n2CCO)[nH]n1	32.3
NCc1ncc(CCC[C@@H](C(N)=O)c2ncno2)cc1CO	34.7
CCOCCOc1c(C)n[nH]c1NC(=O)c1ncncc1C	54.8
O=C[C@@]1(CCO)CC[C@](Cn2ccnc2)(Oc2cn[nH]c2)N1	122.6
CO[C@@]1(Oc2nnn[nH]2)CCN[C@H](C)[C@@H]1Oc1ccccc1	179.2
O=C(CCO[C@@H]1CCCCNC1)Oc1nncc2c[nH]nc12	187.7